## Bonds broken and formed, computed (isolated molecules, 298.15 K, bond dissociation enthalpies in kJ/mol, ±3 kJ/mol)

CC(=O)OCC=Cc1ccccc1 + CCl (chloromethane) → CC=Cc1ccccc1 + CC(=O)OCCl: ΔH 6 kJ/mol
  broken: C-C in CC(=O)OCC=Cc1ccccc1 419, C-Cl in CCl (chloromethane) 350
  formed: C-C in CC=Cc1ccccc1 425, C-Cl in CC(=O)OCCl 338